# Computed bonds broken and formed (isolated molecules, 298.15 K, bond dissociation enthalpies in kJ/mol, ±2 kJ/mol)

CC(=O)CC(O)CBr + BrBr → O=C(CBr)CC(O)CBr + Br
Broken: C-H in CC(=O)CC(O)CBr 403.5, Br-Br in BrBr 192.5
Formed: C-Br in O=C(CBr)CC(O)CBr 259.9, H-Br in Br 364.7
ΔH = 596.0 - 624.6 = -28.6 kJ/mol

CC(=O)NCC(O)CF + Cl → FCCl + CC(=O)NCCO
Broken: C-C in CC(=O)NCC(O)CF 365.2, Cl-H in Cl 431.1
Formed: C-Cl in FCCl 355.1, C-H in CC(=O)NCCO 386.7
ΔH = 796.3 - 741.8 = 54.5 kJ/mol

CC(=O)OCC(O)CN + C → CCOC(C)=O + NCCO
Broken: C-C in CC(=O)OCC(O)CN 353.9, C-H in C 438.0
Formed: C-C in CCOC(C)=O 377.3, C-H in NCCO 392.3
ΔH = 791.9 - 769.6 = 22.3 kJ/mol

CC(C)CC(O)CBr + OO → OC(O)CBr + CC(C)CO
Broken: C-C in CC(C)CC(O)CBr 346.8, O-O in OO 209.5
Formed: C-O in OC(O)CBr 398.8, C-O in CC(C)CO 394.9
ΔH = 556.3 - 793.7 = -237.4 kJ/mol